Calculated effects of one substituent (isolated molecules, 298.15 K, ±0.5 kcal/mol)

**Bond dissociation enthalpy**

| substituent | molecule | product | bond dissociation enthalpy (kcal/mol) |
| --- | --- | --- | --- |
| hydroxy | CCNC(=O)CO | CCNC(=O)[CH]O + [H] | 85.0 |
| formyl | CCNC(=O)CC=O | CCNC(=O)[CH]C=O + [H] | 89.9 |
| fluoro | CCNC(=O)CF | CCNC(=O)[CH]F + [H] | 95.6 |
| carbamoyl | CCNC(=O)CC(N)=O | CCNC(=O)[CH]C(N)=O + [H] | 93.0 |
| amino | CCNC(=O)CN | CCNC(=O)[CH]N + [H] | 87.5 |

**Esterification with methanol with CO**

| substituent | molecule | product | reaction enthalpy (kcal/mol) |
| --- | --- | --- | --- |
| 4-methylphenyl | Cc1ccc(NC(=O)O)cc1 | COC(=O)Nc1ccc(C)cc1 + O | -4.4 |
| allyl | C=CCNC(=O)O | C=CCNC(=O)OC + O | -4.1 |
| carboxy | O=C(O)NC(=O)O | COC(=O)NC(=O)O + O | -5.2 |
| dimethylphosphino | CP(C)NC(=O)O | COC(=O)NP(C)C + O | -4.4 |
| 4-fluorophenyl | O=C(O)Nc1ccc(F)cc1 | COC(=O)Nc1ccc(F)cc1 + O | -4.5 |

**Proton affinity**

| substituent | molecule | product | proton affinity (kcal/mol) |
| --- | --- | --- | --- |
| carboxy | N#CCC(=O)OCC(=O)O | N#CCC(=O)[OH+]CC(=O)O | 168.0 |
| isopropyl | CC(C)COC(=O)CC#N | CC(C)C[OH+]C(=O)CC#N | 174.7 |
| cyclopropyl | N#CCC(=O)OCC1CC1 | N#CCC(=O)[OH+]CC1CC1 | 175.7 |
| vinyl | C=CCOC(=O)CC#N | C=CC[OH+]C(=O)CC#N | 173.5 |
| chloro | N#CCC(=O)OCCl | N#CCC(=O)[OH+]CCl | 163.1 |